**Conformers (computed, isolated molecules, atoms numbered as in the SMILES, hydrogens last, ±0.4 kJ/mol)**

**CC[C@@]12CNCC[C@H]1c1ccccc1[C@@H](C(C)(C)C)S2**

conformer: shape | energy above the lowest (kJ/mol)
- 1: C1-C2-C3-C4 56°; C14-C15-C16-C17 -58°; C2 on C3 axial; S20 on C3 equatorial; C9 on C8 equatorial | 0.0
- 2: C1-C2-C3-C4 -178°; C14-C15-C16-C17 -173°; C2 on C3 axial; S20 on C3 equatorial; C9 on C8 equatorial | 5.1
- 3: C1-C2-C3-C4 -179°; C14-C15-C16-C17 -174°; C2 on C3 axial; S20 on C3 equatorial; C9 on C8 equatorial | 6.5
- 4: C1-C2-C3-C4 -59°; C14-C15-C16-C17 -61°; C2 on C3 axial; S20 on C3 equatorial; C9 on C8 equatorial | 19.3

**CC[C@@]12CNCC[C@H]1c1ccccc1[C@H](C(C)(C)C)S2**

- 1: C1-C2-C3-C4 51°; C14-C15-C16-C17 -64°; C2 on C3 axial; S20 on C3 equatorial; C9 on C8 equatorial | 0.0
- 2: C1-C2-C3-C4 52°; C14-C15-C16-C17 -65°; C2 on C3 axial; S20 on C3 equatorial; C9 on C8 equatorial | 2.3
- 3: C1-C2-C3-C4 172°; C14-C15-C16-C17 172°; C2 on C3 axial; S20 on C3 equatorial; C9 on C8 equatorial | 7.9
- 4: C1-C2-C3-C4 -73°; C14-C15-C16-C17 174°; C2 on C3 axial; S20 on C3 equatorial; C9 on C8 equatorial | 19.3

**N#CCOC(=O)/C=C\c1ccc(Cl)cc1**

- 1: C2-C3-O4-C5 79°; C3-O4-C5-O6 6°; O4-C5-C7-C8 45°; C7-C8-C9-C10 37° | 0.0
- 2: C2-C3-O4-C5 76°; C3-O4-C5-O6 1°; O4-C5-C7-C8 179°; C7-C8-C9-C10 153° | 0.8
- 3: C2-C3-O4-C5 -76°; C3-O4-C5-O6 -1°; O4-C5-C7-C8 179°; C7-C8-C9-C10 15° | 0.8
- 4: C2-C3-O4-C5 75°; C3-O4-C5-O6 2°; O4-C5-C7-C8 175°; C7-C8-C9-C10 -34° | 0.9
- 5: C2-C3-O4-C5 -177°; C3-O4-C5-O6 0°; O4-C5-C7-C8 179°; C7-C8-C9-C10 8° | 1.3

**FC(F)COC[C@@H]1CO1**

- 1: F1-C2-C4-O5 -173°; C2-C4-O5-C6 -172°; C4-O5-C6-C7 -70°; O5-C6-C7-C8 153° | 0.0
- 2: F1-C2-C4-O5 178°; C2-C4-O5-C6 97°; C4-O5-C6-C7 -74°; O5-C6-C7-C8 151° | 1.4
- 3: F1-C2-C4-O5 174°; C2-C4-O5-C6 96°; C4-O5-C6-C7 89°; O5-C6-C7-C8 22° | 1.6
- 4: F1-C2-C4-O5 -67°; C2-C4-O5-C6 -178°; C4-O5-C6-C7 91°; O5-C6-C7-C8 24° | 2.9
- 5: F1-C2-C4-O5 -171°; C2-C4-O5-C6 -174°; C4-O5-C6-C7 -174°; O5-C6-C7-C8 -92° | 4.2